Computed conformers (isolated molecules, atoms numbered as in the SMILES, hydrogens last, ±0.004 eV)

**COCNC(=S)NO**

conformer  shape                                                                                                                      ΔE (eV)
1          C1-O2-C3-N4 -72°; O2-C3-N4-C5 107°; C3-N4-C5-S6 3°; N4-C5-N7-O8 -22°; C5-N7-O8-H16 125°                                    0.000
2          C1-O2-C3-N4 72°; O2-C3-N4-C5 -107°; C3-N4-C5-S6 -3°; N4-C5-N7-O8 -24°; C5-N7-O8-H16 125°                                   0.002
3          C1-O2-C3-N4 -68°; O2-C3-N4-C5 -68°; C3-N4-C5-S6 -168°; N4-C5-N7-O8 173°; C5-N7-O8-H16 2°; hydrogen bond N7-H···O2 2.14 Å   0.007
4          C1-O2-C3-N4 177°; O2-C3-N4-C5 -69°; C3-N4-C5-S6 -172°; N4-C5-N7-O8 175°; C5-N7-O8-H16 -1°; hydrogen bond N7-H···O2 2.15 Å  0.079
5          C1-O2-C3-N4 178°; O2-C3-N4-C5 175°; C3-N4-C5-S6 -1°; N4-C5-N7-O8 -22°; C5-N7-O8-H16 123°                                   0.107

**COCNC(=S)NOC(F)(F)F**

conformer  shape                                                                                    ΔE (eV)
1          C1-O2-C3-N4 72°; O2-C3-N4-C5 -108°; C3-N4-C5-S6 -6°; N4-C5-N7-O8 26°; C5-N7-O8-C9 -126°  0.000
2          C1-O2-C3-N4 72°; O2-C3-N4-C5 -108°; C3-N4-C5-S6 -2°; N4-C5-N7-O8 -28°; C5-N7-O8-C9 128°  0.004
3          C1-O2-C3-N4 66°; O2-C3-N4-C5 84°; C3-N4-C5-S6 5°; N4-C5-N7-O8 -25°; C5-N7-O8-C9 125°     0.082
4          C1-O2-C3-N4 -68°; O2-C3-N4-C5 -87°; C3-N4-C5-S6 -3°; N4-C5-N7-O8 -29°; C5-N7-O8-C9 126°  0.091
5          C1-O2-C3-N4 179°; O2-C3-N4-C5 176°; C3-N4-C5-S6 0°; N4-C5-N7-O8 27°; C5-N7-O8-C9 -126°   0.100

**COCNC(=S)NSC**

conformer  shape                                                                                    ΔE (eV)
1          C1-O2-C3-N4 -73°; O2-C3-N4-C5 107°; C3-N4-C5-S6 4°; N4-C5-N7-S8 10°; C5-N7-S8-C9 81°     0.000
2          C1-O2-C3-N4 72°; O2-C3-N4-C5 -105°; C3-N4-C5-S6 -6°; N4-C5-N7-S8 5°; C5-N7-S8-C9 84°     0.006
3          C1-O2-C3-N4 -178°; O2-C3-N4-C5 -179°; C3-N4-C5-S6 4°; N4-C5-N7-S8 -4°; C5-N7-S8-C9 -85°  0.113

**COCNC(=S)N[SiH3]**

conformer  shape                                                                                                      ΔE (eV)
1          C1-O2-C3-N4 -65°; O2-C3-N4-C5 -69°; C3-N4-C5-S6 -164°; N4-C5-N7-Si8 -178°; hydrogen bond N7-H···O2 2.15 Å  0.000
2          C1-O2-C3-N4 -72°; O2-C3-N4-C5 106°; C3-N4-C5-S6 6°; N4-C5-N7-Si8 -178°                                     0.052
3          C1-O2-C3-N4 180°; O2-C3-N4-C5 73°; C3-N4-C5-S6 164°; N4-C5-N7-Si8 179°; hydrogen bond N7-H···O2 2.18 Å     0.090
4          C1-O2-C3-N4 -67°; O2-C3-N4-C5 95°; C3-N4-C5-S6 -168°; N4-C5-N7-Si8 180°                                    0.113
5          C1-O2-C3-N4 179°; O2-C3-N4-C5 -178°; C3-N4-C5-S6 0°; N4-C5-N7-Si8 -180°                                    0.166

**COCNC(=S)Nc1ccc(F)cc1**

conformer  shape                                                                                                                    ΔE (eV)
1          C1-O2-C3-N4 -73°; O2-C3-N4-C5 106°; C3-N4-C5-S6 7°; N4-C5-N7-C8 -1°; C5-N7-C8-C9 -118°                                   0.000
2          C1-O2-C3-N4 65°; O2-C3-N4-C5 69°; C3-N4-C5-S6 166°; N4-C5-N7-C8 -180°; C5-N7-C8-C9 -47°; hydrogen bond N7-H···O2 2.06 Å  0.002
3          C1-O2-C3-N4 72°; O2-C3-N4-C5 -106°; C3-N4-C5-S6 -4°; N4-C5-N7-C8 -2°; C5-N7-C8-C9 63°                                    0.007
4          C1-O2-C3-N4 69°; O2-C3-N4-C5 90°; C3-N4-C5-S6 5°; N4-C5-N7-C8 4°; C5-N7-C8-C9 59°                                        0.102
5          C1-O2-C3-N4 -177°; O2-C3-N4-C5 -174°; C3-N4-C5-S6 2°; N4-C5-N7-C8 0°; C5-N7-C8-C9 128°                                   0.106

**COCNC(=S)Nc1ccc(N)cc1**

conformer  shape                                                                                                                     ΔE (eV)
1          C1-O2-C3-N4 -72°; O2-C3-N4-C5 106°; C3-N4-C5-S6 6°; N4-C5-N7-C8 1°; C5-N7-C8-C9 -94°                                      0.000
2          C1-O2-C3-N4 -73°; O2-C3-N4-C5 106°; C3-N4-C5-S6 5°; N4-C5-N7-C8 2°; C5-N7-C8-C9 109°                                      0.002
3          C1-O2-C3-N4 65°; O2-C3-N4-C5 73°; C3-N4-C5-S6 158°; N4-C5-N7-C8 177°; C5-N7-C8-C9 -5°; hydrogen bond N7-H···O2 2.03 Å     0.077
4          C1-O2-C3-N4 -178°; O2-C3-N4-C5 75°; C3-N4-C5-S6 163°; N4-C5-N7-C8 179°; C5-N7-C8-C9 -51°; hydrogen bond N7-H···O2 2.10 Å  0.133
5          C1-O2-C3-N4 -178°; O2-C3-N4-C5 74°; C3-N4-C5-S6 164°; N4-C5-N7-C8 179°; C5-N7-C8-C9 133°; hydrogen bond N7-H···O2 2.08 Å  0.142